# Bond lengths and angles (calculated, gas phase, atoms numbered as in the SMILES, hydrogens last)

## CCO[C@@H](CO)[C@@H]1CC[C@H](C(C)=O)[C@H](NO)NC1

bond,length (Å)
C1-C2,1.509
C2-O3,1.418
O3-C4,1.423
C4-C5,1.519
C5-O6,1.410
C4-C7,1.540
C7-C8,1.533
C8-C9,1.531
C9-C10,1.528
C10-C11,1.528
C11-C12,1.511
C11=O13,1.211
C10-C14,1.537
C14-N15,1.473
N15-O16,1.440
C14-N17,1.444
N17-C18,1.462
C18-C7,1.527

angle,value (degrees)
C1-C2-O3,107.9
C2-O3-C4,114.9
O3-C4-C5,104.9
O3-C4-C7,114.0
C5-C4-C7,111.3
C4-C5-O6,111.5
C4-C7-C8,113.3
C4-C7-C18,109.9
C8-C7-C18,111.0
C7-C8-C9,115.5
C8-C9-C10,117.4
C9-C10-C11,109.9
C9-C10-C14,116.5
C11-C10-C14,111.4

## CCO[C@@H](CO)[C@H]1CC[C@@H](C(C)=O)[C@@H](NO)NC1

bond,length (Å)
C1-C2,1.509
C2-O3,1.416
O3-C4,1.420
C4-C5,1.520
C5-O6,1.421
C4-C7,1.527
C7-C8,1.537
C8-C9,1.530
C9-C10,1.527
C10-C11,1.526
C11-C12,1.510
C11=O13,1.211
C10-C14,1.534
C14-N15,1.465
N15-O16,1.437
C14-N17,1.452
N17-C18,1.462
C18-C7,1.526

angle,value (degrees)
C1-C2-O3,107.9
C2-O3-C4,114.2
O3-C4-C5,109.9
O3-C4-C7,108.4
C5-C4-C7,113.2
C4-C5-O6,107.3
C4-C7-C8,112.6
C4-C7-C18,108.3
C8-C7-C18,113.4
C7-C8-C9,116.6
C8-C9-C10,113.4
C9-C10-C11,111.9
C9-C10-C14,115.4
C11-C10-C14,109.8

## CCO[C@@H](CO)N(CF)c1ccccc1S(C)(=O)=O

bond,length (Å)
C1-C2,1.507
C2-O3,1.430
O3-C4,1.395
C4-C5,1.519
C5-O6,1.416
C4-N7,1.479
N7-C8,1.416
C8-F9,1.411
N7-C10,1.424
C10:C11,1.397
C11:C12,1.389
C12:C13,1.390
C13:C14,1.388
C14:C15,1.394
C15-S16,1.779
S16-C17,1.760
S16=O18,1.434
S16=O19,1.435
C15:C10,1.403

angle,value (degrees)
C1-C2-O3,107.6
C2-O3-C4,114.3
O3-C4-C5,106.4
O3-C4-N7,110.0
C5-C4-N7,113.5
C4-C5-O6,112.4
C4-N7-C8,117.5
C4-N7-C10,114.9
C8-N7-C10,117.0
N7-C8-F9,109.8
N7-C10-C11,120.1
N7-C10-C15,121.8
C11-C10-C15,118.0
C10-C11-C12,121.2

## CCO[C@@H](COC)C[C@@]1(C)S[C@@H]2CC[C@@H]21

bond,length (Å)
C1-C2,1.509
C2-O3,1.416
O3-C4,1.419
C4-C5,1.521
C5-O6,1.408
O6-C7,1.408
C4-C8,1.519
C8-C9,1.529
C9-C10,1.514
C9-S11,1.862
S11-C12,1.834
C12-C13,1.533
C13-C14,1.549
C14-C15,1.554
C15-C9,1.541
C15-C12,1.553

angle,value (degrees)
C1-C2-O3,107.9
C2-O3-C4,113.9
O3-C4-C5,109.9
O3-C4-C8,108.8
C5-C4-C8,110.6
C4-C5-O6,108.3
C5-O6-C7,111.6
C4-C8-C9,115.5
C8-C9-C10,112.2
C8-C9-S11,108.6
C8-C9-C15,112.0
C10-C9-S11,114.5
C10-C9-C15,117.7
S11-C9-C15,89.8